# Isomers, computed (isolated molecules, 298.15 K)

## C9H10BrFN2O7S2 (±0.3 kcal/mol)

isomer	enthalpy above the lowest of these (kcal/mol)
NS(=O)(=O)[C@H](O)S(=O)(=O)c1ccc(/C=N/O)c(F)c1OCBr	0.0
NS(=O)(=O)[C@H](O)S(=O)(=O)c1ccc(/C=N\O)c(F)c1OCBr	1.5

## C10H11NO2S (±0.2 kcal/mol)

isomer	enthalpy above the lowest of these (kcal/mol)
Nc1ccc(C(=O)/C=C/[C@H](O)S)cc1	0.0
Nc1ccc(C(=O)/C=C\[C@H](O)S)cc1	0.1

## C9H22OSi (±0.5 kcal/mol)

isomer	enthalpy above the lowest of these (kcal/mol)
CC(C)(C)CO[SiH2]C(C)(C)C	0.0
CC(C)(C)C[C@H](O)[Si](C)(C)C	6.4
CC(C)C[C@H](CO)[Si](C)(C)C	6.5
CC(C)(C)COC[Si](C)(C)C	12.4

## C11H21N3OS (±0.3 kcal/mol)

isomer	enthalpy above the lowest of these (kcal/mol)
C=CNN[C@H]1CC[C@H]1N[C@]1(S)CCC[C@@H]1O	0.0
C=CNN[C@H]1CC[C@H]1N[C@@]1(S)CCC[C@@H]1O	0.6
C=CNN[C@H]1CC[C@H]1N[C@]1(S)CCC[C@H]1O	0.9
C=CNN[C@H]1CC[C@H]1N[C@@]1(S)CCC[C@H]1O	1.2